Computed bond dissociation enthalpies of CCC(S)C(=O)NCS (isolated molecules, 298.15 K, ±0.5 kcal/mol)

| bond | radicals formed | bond dissociation enthalpy (kcal/mol) |
| --- | --- | --- |
| C-C | [CH3] + [CH2]C(S)C(=O)NCS | 90.5 |
| C-C | [CH2]C + O=C([CH]S)NCS | 78.8 |
| C-S | CC[CH]C(=O)NCS + [SH] | 68.6 |
| C-C | CC[CH]S + O=[C]NCS | 83.0 |
| C-N | CCC(S)[C]=O + [NH]CS | 97.8 |
| C-N | CCC(S)C([NH])=O + [CH2]S | 90.9 |
| C-S | [CH2]NC(=O)C(S)CC + [SH] | 69.0 |
| C-H | [CH2]CC(S)C(=O)NCS + [H] | 101.7 |
| C-H | C[CH]C(S)C(=O)NCS + [H] | 98.8 |
| C-H | CC[C](S)C(=O)NCS + [H] | 88.9 |
| S-H | CCC([S])C(=O)NCS + [H] | 87.0 |
| N-H | CCC(S)C(=O)[N]CS + [H] | 109.1 |
| C-H | CCC(S)C(=O)N[CH]S + [H] | 92.0 |
| S-H | CCC(S)C(=O)NC[S] + [H] | 88.5 |